Electron affinities of radicals, calculated (isolated molecules, 298.15 K, ±0.5 kcal/mol):

{"radical": "COC(=O)[C](O)CN", "anion": "COC(=O)[C-](O)CN", "electron_affinity_kcal_per_mol": 30.0}
{"radical": "CCCC([O])COC", "anion": "CCCC([O-])COC", "electron_affinity_kcal_per_mol": 48.8}
{"radical": "[CH2]C(=O)OC(O)CC", "anion": "[CH2-]C(=O)OC(O)CC", "electron_affinity_kcal_per_mol": 49.1}
{"radical": "CCCC([O])OC", "anion": "CCCC([O-])OC", "electron_affinity_kcal_per_mol": 54.9}
{"radical": "CCCC([O])O", "anion": "CCCC([O-])O", "electron_affinity_kcal_per_mol": 55.7}
{"radical": "CCC(O)C[S]", "anion": "CCC(O)C[S-]", "electron_affinity_kcal_per_mol": 56.3}
{"radical": "COC(=O)C([O])CN", "anion": "COC(=O)C([O-])CN", "electron_affinity_kcal_per_mol": 57.2}